**Calculated enthalpies of homolysis of COC(=O)CC(=O)OO (isolated molecules, 298.15 K, some bonds left out, machine-learned potential, ±0.5 kcal/mol)**

| bond | radicals formed | enthalpy of homolysis (kcal/mol) |
| --- | --- | --- |
| C-O | C[O] + O=[C]CC(=O)OO | 100.9 |
| C-H | [CH2]OC(=O)CC(=O)OO + [H] | 100.2 |
| C-H | COC(=O)[CH]C(=O)OO + [H] | 96.8 |
| O-H | COC(=O)CC(=O)O[O] + [H] | 96.0 |
| C-O | [CH3] + [O]C(=O)CC(=O)OO | 90.0 |
| C-C | CO[C]=O + [CH2]C(=O)OO | 86.5 |
| C-O | COC(=O)C[C]=O + [O]O | 81.7 |
| O-O | COC(=O)CC([O])=O + [OH] | 46.2 |